## Calculated conformers of CC[C@@H](Br)CCc1ccc(Cl)cc1 (gas phase, atoms numbered as in the SMILES, hydrogens last, ±0.4 kJ/mol)

{"conformer": "1", "shape": "C1-C2-C3-Br4 63°; C2-C3-C5-C6 175°; C3-C5-C6-C7 -58°; C5-C6-C7-C8 103°", "delta_e_kj_per_mol": 0.0}
{"conformer": "2", "shape": "C1-C2-C3-Br4 -68°; C2-C3-C5-C6 171°; C3-C5-C6-C7 -58°; C5-C6-C7-C8 -77°", "delta_e_kj_per_mol": 2.5}
{"conformer": "3", "shape": "C1-C2-C3-Br4 170°; C2-C3-C5-C6 176°; C3-C5-C6-C7 -59°; C5-C6-C7-C8 100°", "delta_e_kj_per_mol": 2.5}
{"conformer": "4", "shape": "C1-C2-C3-Br4 170°; C2-C3-C5-C6 174°; C3-C5-C6-C7 -58°; C5-C6-C7-C8 -76°", "delta_e_kj_per_mol": 2.6}
{"conformer": "5", "shape": "C1-C2-C3-Br4 65°; C2-C3-C5-C6 176°; C3-C5-C6-C7 -174°; C5-C6-C7-C8 -84°", "delta_e_kj_per_mol": 4.7}